Calculated heats of reaction (isolated molecules, 298.15 K, machine-learned potential, ±0.03 eV)

reaction: ΔH (eV)
CCC(CC(=O)O)(OC)OC + CN ⇌ CCC(CC(=O)NC)(OC)OC + O: -0.301
CS(=O)(=O)COC(=O)CS + C ⇌ CC(=O)OCS(C)(=O)=O + CS: 0.080